Distorted molecules: computed positions (Å) and forces (eV/Å, ±0.009); atoms in the order of the SMILES, hydrogens last

**O=C[C@H](CCF)C1CCC1**

Energy above the relaxed shape: 5.54 eV

{"atoms": ["O", "C", "C", "C", "C", "F", "C", "C", "C", "C", "H", "H", "H", "H", "H", "H", "H", "H", "H", "H", "H", "H", "H"],
 "positions": [[-1.52, 1.88, 1.79], [-0.98, 0.66, 1.42], [0.12, 0.48, 0.45], [0.4, 1.73, -0.29], [1.38, 2.69, 0.59], [2.39, 1.92, 0.95], [-0.56, -0.46, -0.44], [0.44, -1.12, -1.44], [-0.46, -2.62, -1.04], [-0.93, -2.05, 0.26], [-0.96, 0.07, 2.35], [0.99, -0.03, 0.92], [-0.37, 2.22, -0.53], [0.99, 1.33, -1.17], [0.84, 2.99, 1.58], [1.74, 3.6, -0.01], [-1.67, -0.3, -0.92], [1.4, -1.28, -1.1], [0.45, -0.94, -2.39], [0.21, -3.7, -1.31], [-1.24, -2.78, -1.92], [-0.23, -2.28, 1.04], [-1.94, -2.25, 0.62]],
 "forces": [[2.08, -5.82, -2.95], [-0.43, 7.38, 5.82], [-2.47, 0.41, 1.25], [9.28, -2.16, 1.75], [-3.54, 0.8, -0.6], [2.46, -1.08, 0.6], [-2.05, -4.9, -1.7], [-4.78, -4.51, 5.47], [2.16, -1.62, -5.48], [0.8, 2.25, -1.06], [-0.74, -1.04, -0.76], [-0.7, 0.55, -0.35], [-6.36, 3.7, -2.18], [-0.56, 1.21, 0.54], [0.75, -0.09, -1.99], [-0.57, -1.24, 0.92], [3.03, 0.63, 1.04], [2.15, 0.03, 1.29], [-0.3, 1.5, -5.77], [-1.69, 2.97, 1.76], [1.06, 0.87, 2.12], [0.47, 0.09, 0.55], [-0.06, 0.08, -0.26]]}

**COC(=O)/C=N/C(=O)Cc1ccc(C)cc1**

Energy above the relaxed shape: 2.15 eV

{"atoms": ["C", "O", "C", "O", "C", "N", "C", "O", "C", "C", "C", "C", "C", "C", "C", "C", "H", "H", "H", "H", "H", "H", "H", "H", "H", "H", "H", "H", "H"],
 "positions": [[4.31, -1.89, -1.19], [3.36, -0.86, -1.15], [2.17, -1.04, -1.63], [1.73, -2.12, -1.97], [1.21, 0.03, -1.63], [1.71, 1.24, -1.19], [0.75, 2.4, -1.24], [0.44, 2.93, -2.32], [0.22, 2.63, 0.16], [-0.76, 1.52, 0.62], [-0.32, 0.59, 1.49], [-1.22, -0.33, 1.88], [-2.44, -0.5, 1.33], [-3.42, -1.7, 1.74], [-2.85, 0.34, 0.34], [-2.01, 1.36, -0.04], [3.86, -2.74, -0.6], [4.35, -2.31, -2.2], [5.18, -1.54, -0.85], [0.23, -0.17, -1.94], [1.04, 2.67, 0.84], [-0.3, 3.54, 0.07], [0.66, 0.67, 2.07], [-0.91, -1.12, 2.78], [-4.19, -1.84, 1.03], [-2.9, -2.64, 1.9], [-3.88, -1.51, 2.66], [-3.81, 0.24, -0.14], [-2.3, 2.08, -0.74]],
 "forces": [[-4.49, -3.78, -1.42], [0.79, 2.67, 0.38], [-0.77, -2.57, 0.18], [0.16, -1.03, -0.64], [3.55, 6.54, 2.39], [-2.95, -2.08, -2.13], [0.17, -2.34, -2.0], [0.75, -0.81, 3.0], [-1.21, -0.81, -1.01], [0.65, 1.7, -2.87], [2.3, 1.0, 1.96], [1.04, -4.64, 4.36], [-2.8, -2.9, 0.36], [2.44, 0.86, -0.79], [-0.4, 0.5, -0.71], [1.68, 0.34, 1.48], [0.99, 0.72, -0.17], [0.36, 0.33, 0.12], [3.03, 1.3, 1.31], [-1.43, -0.19, -0.52], [0.61, 0.23, 0.54], [-0.58, 1.36, 0.44], [-1.39, -0.06, -1.21], [-0.78, 2.09, -2.46], [-0.46, -0.04, -0.78], [0.22, 0.2, -0.38], [-0.82, 0.69, 1.69], [-0.23, -0.13, -0.06], [-0.42, 0.87, -1.09]]}

**C=C(C)C[C@](N)(O)C(C)C**

Energy above the relaxed shape: 1.86 eV

{"atoms": ["C", "C", "C", "C", "C", "N", "O", "C", "C", "C", "H", "H", "H", "H", "H", "H", "H", "H", "H", "H", "H", "H", "H", "H", "H", "H", "H"],
 "positions": [[2.64, 1.19, -1.18], [1.49, 0.57, -1.5], [1.39, -0.36, -2.67], [0.25, 0.8, -0.69], [-0.04, -0.27, 0.38], [1.11, -0.57, 1.22], [-0.36, -1.46, -0.33], [-1.21, 0.15, 1.28], [-1.56, -0.94, 2.29], [-2.5, 0.25, 0.66], [3.54, 1.02, -1.76], [2.69, 1.88, -0.36], [0.66, 0.02, -3.38], [2.35, -0.47, -3.17], [1.04, -1.34, -2.34], [-0.61, 0.85, -1.36], [0.32, 1.76, -0.17], [1.18, 0.09, 1.98], [1.96, -0.5, 0.68], [-0.16, -2.18, 0.27], [-0.88, 1.04, 1.83], [-0.7, -1.25, 2.88], [-1.96, -1.81, 1.78], [-2.34, -0.58, 2.97], [-3.3, 0.69, 1.15], [-2.72, -0.3, -0.19], [-2.32, 1.42, -0.12]],
 "forces": [[-0.03, -0.03, -0.02], [0.07, 0.01, 0.03], [-0.01, -0.04, 0.0], [-0.07, 0.01, -0.03], [-0.11, -0.04, -0.21], [-0.1, 0.03, 0.02], [0.0, 0.02, 0.01], [1.34, -1.76, 1.9], [1.0, -0.58, 1.05], [0.72, 7.11, -4.89], [-0.01, 0.01, 0.01], [0.01, 0.0, 0.0], [0.0, 0.0, 0.0], [0.0, 0.0, 0.0], [0.01, 0.02, -0.01], [0.01, 0.02, 0.04], [-0.01, 0.01, 0.0], [0.02, 0.01, 0.04], [-0.01, 0.02, -0.01], [0.0, -0.01, 0.01], [-0.37, 0.07, -0.19], [0.01, -0.16, 0.17], [0.04, 0.02, -0.02], [0.05, 0.01, -0.03], [-1.44, -0.13, 1.46], [-0.49, -1.98, -0.96], [-0.63, -2.64, 1.63]]}

**C=CCCSC**

Energy above the relaxed shape: 8.98 eV

{"atoms": ["C", "C", "C", "C", "S", "C", "H", "H", "H", "H", "H", "H", "H", "H", "H", "H"],
 "positions": [[1.27, 2.43, 0.92], [-0.07, 1.88, 0.76], [-0.25, 0.27, 0.76], [-0.79, 0.2, -0.67], [-1.57, -1.84, -0.76], [0.26, -2.39, -0.88], [2.15, 1.68, 0.94], [1.55, 3.31, 1.1], [-0.69, 2.5, 0.74], [0.45, -0.33, 0.84], [-0.91, -0.07, 1.47], [-0.21, 0.25, -1.33], [-1.98, 0.44, -0.98], [-0.24, -3.54, -1.15], [0.69, -2.18, -1.57], [0.65, -2.37, -0.01]],
 "forces": [[-3.99, -10.39, -1.51], [15.5, -8.85, 2.25], [-7.07, 9.02, -3.68], [-13.73, -3.81, 9.19], [3.12, 2.35, -0.46], [-15.35, -9.12, 7.79], [-1.56, 1.07, 0.0], [1.41, 7.11, 0.9], [-10.16, 8.3, -0.33], [7.88, -4.59, 0.67], [-1.93, -0.07, 1.21], [8.12, 0.78, -9.63], [3.76, 0.65, 1.24], [2.52, 2.43, 1.02], [8.72, 5.1, -14.25], [2.76, 0.02, 5.58]]}

**C=C(CO/C=C/c1ccc(Cl)cc1)C(C)C**

Energy above the relaxed shape: 6.36 eV

{"atoms": ["C", "C", "C", "O", "C", "C", "C", "C", "C", "C", "Cl", "C", "C", "C", "C", "C", "H", "H", "H", "H", "H", "H", "H", "H", "H", "H", "H", "H", "H", "H", "H", "H", "H"],
 "positions": [[-2.56, -0.33, -1.42], [-2.13, -0.71, -0.09], [-1.42, -2.0, -0.01], [-0.35, -1.87, 1.07], [0.75, -1.34, 0.72], [1.05, -0.54, -0.43], [2.33, 0.13, -0.74], [2.27, 1.17, -1.66], [3.49, 1.9, -2.01], [4.73, 1.6, -1.18], [6.21, 2.44, -1.48], [4.61, 0.54, -0.35], [3.42, -0.09, -0.07], [-2.41, 0.23, 1.1], [-3.07, 1.29, 0.92], [-3.27, -0.93, 2.13], [-2.4, -0.85, -2.22], [-3.03, 0.71, -1.35], [-2.06, -2.68, 0.36], [-0.88, -2.33, -0.89], [1.54, -1.32, 1.45], [0.37, -0.52, -1.29], [1.36, 1.48, -1.96], [3.55, 2.77, -2.45], [5.55, 0.21, 0.24], [3.51, -1.02, 0.64], [-1.35, 0.11, 1.56], [-4.1, 1.2, 0.6], [-2.4, 1.97, 0.13], [-3.17, 1.95, 1.9], [-4.14, -1.08, 1.56], [-2.64, -1.73, 2.32], [-3.43, -0.24, 3.1]],
 "forces": [[-0.42, 3.92, 9.28], [-1.7, 2.45, -5.46], [3.59, 2.76, 0.95], [-3.52, -2.26, -0.13], [3.92, 4.38, -3.8], [-1.42, -2.41, 1.22], [-4.79, 0.44, -1.03], [6.01, 1.32, -0.11], [0.22, -5.55, 5.88], [-3.38, 0.28, -3.02], [-0.33, -0.17, 0.12], [3.63, -0.38, 2.35], [4.29, -4.08, 3.42], [7.85, -16.82, 3.4], [-4.41, 14.26, -1.23], [1.1, 6.38, 1.1], [0.81, -2.74, -4.49], [0.37, -1.68, -1.09], [-1.95, -2.97, 1.36], [-0.49, 0.22, -0.04], [-0.14, -0.35, 0.59], [-0.07, 0.13, 0.63], [-3.03, 1.06, -1.62], [-0.31, 4.28, -3.0], [-1.69, 0.62, -1.06], [-0.37, 2.09, -1.36], [-1.76, 1.59, -0.18], [0.19, -0.1, -0.48], [-2.12, -1.08, 1.69], [0.36, -1.19, -1.88], [-1.41, -0.68, -0.33], [0.91, -1.65, 0.4], [0.03, -2.07, -2.09]]}

**NC[C@H](Cl)CS**

Energy above the relaxed shape: 1.06 eV

{"atoms": ["N", "C", "C", "Cl", "C", "S", "H", "H", "H", "H", "H", "H", "H", "H"],
 "positions": [[-1.5, -0.78, 0.18], [-0.41, -0.11, 1.03], [0.36, 0.84, 0.25], [-0.63, 2.35, -0.28], [0.93, 0.37, -1.12], [1.98, -1.19, -0.8], [-2.01, -1.38, 0.69], [-2.2, 0.04, -0.13], [0.19, -0.91, 1.37], [-0.84, 0.44, 1.86], [1.22, 1.26, 0.87], [0.22, -0.02, -1.8], [1.57, 1.05, -1.56], [1.03, -1.99, -0.67]],
 "forces": [[1.5, 6.23, -2.95], [-3.68, -0.44, -0.62], [2.31, 1.97, -2.32], [0.2, -0.76, 0.71], [0.14, -2.8, 2.8], [2.28, 2.88, -0.49], [-2.29, -2.73, 2.61], [2.11, -2.53, 0.94], [1.12, -0.84, 0.61], [0.0, -0.19, 0.35], [-1.15, -0.46, -0.7], [-1.12, 0.15, -0.51], [1.08, 1.36, -0.68], [-2.5, -1.85, 0.26]]}

**C=C(C#CC)CO/C=C/c1ccc(C#N)cc1**

Energy above the relaxed shape: 6.76 eV

{"atoms": ["C", "C", "C", "C", "C", "C", "O", "C", "C", "C", "C", "C", "C", "C", "N", "C", "C", "H", "H", "H", "H", "H", "H", "H", "H", "H", "H", "H", "H", "H"],
 "positions": [[0.16, 2.91, -0.52], [-0.92, 2.74, 0.21], [-1.06, 3.09, 1.73], [-1.31, 3.4, 2.73], [-1.4, 3.8, 4.19], [-2.11, 1.71, -0.37], [-1.96, 1.17, -1.49], [-1.09, 0.08, -1.66], [-0.2, -0.48, -0.64], [0.44, -1.79, -0.88], [0.48, -2.46, -2.03], [1.15, -3.68, -2.15], [2.2, -4.03, -1.35], [3.02, -5.11, -1.48], [3.66, -6.12, -1.47], [2.34, -3.08, -0.16], [1.46, -1.93, -0.09], [0.0, 2.61, -1.56], [0.77, 3.63, -0.19], [-2.63, 3.84, 4.33], [-1.12, 3.02, 4.81], [-1.06, 4.8, 4.18], [-3.09, 2.23, -0.35], [-2.23, 0.97, 0.49], [-1.04, -0.25, -2.63], [-0.22, -0.03, 0.3], [-0.49, -2.55, -2.7], [0.93, -4.24, -2.94], [3.28, -3.18, 0.64], [1.87, -1.24, 0.79]],
 "forces": [[-2.99, -1.1, -1.65], [-2.65, -2.24, 2.73], [4.2, -5.94, -22.49], [-3.59, 5.38, 20.24], [-5.65, -0.19, -3.78], [-0.68, 3.64, 8.75], [2.61, -4.0, -6.79], [2.08, 0.21, 5.26], [-4.75, 0.75, -5.11], [-1.77, 5.7, -0.42], [-4.72, -4.29, -3.69], [1.39, 2.5, 1.49], [-0.94, 4.68, 4.33], [2.78, -5.0, 0.13], [-1.51, 2.79, -0.24], [1.6, -0.67, -0.67], [7.82, -2.8, 6.26], [0.91, 0.1, 0.17], [3.03, 2.08, 0.7], [3.0, 0.27, 0.0], [1.33, -0.76, 1.36], [0.78, 0.75, 1.15], [0.73, 0.21, -0.07], [0.3, 0.37, -0.71], [-0.3, -0.59, -1.9], [0.28, 0.39, 1.45], [2.07, 1.08, 1.08], [-0.84, -2.31, -3.2], [-2.75, 0.15, -2.44], [-1.78, -1.16, -1.95]]}